A distorted molecule: calculated positions (Å) and forces (kcal/mol/Å, ±0.2); atoms in the order of the SMILES, hydrogens last

**N=C/C=C\c1ccc(F)cc1**

Energy above the relaxed shape: 16.1 kcal/mol

atom x y z Fx Fy Fz
N1 -3.132 -2.297 -0.092 -0.3 -0.3 -0.1
C2 -2.180 -1.462 0.086 0.3 0.1 -0.3
C3 -1.439 -1.271 1.332 0.1 0.4 0.3
C4 -0.347 -0.504 1.494 0.2 0.8 0.2
C5 0.405 0.206 0.450 4.9 6.2 -5.8
C6 0.935 1.470 0.732 29.8 48.6 -15.1
C7 1.700 2.297 -0.195 -99.0 -241.2 -49.9
C8 1.854 1.598 -1.459 8.3 49.2 40.0
F9 2.555 2.273 -2.383 2.0 -3.7 -9.5
C10 1.374 0.340 -1.770 -1.0 4.3 7.2
C11 0.650 -0.352 -0.808 -0.1 -0.8 0.4
H12 -3.285 -2.840 0.759 0.0 0.1 0.0
H13 -1.924 -0.820 -0.753 -0.1 0.0 0.2
H14 -1.854 -1.766 2.203 0.2 0.1 -0.2
H15 0.031 -0.382 2.503 0.2 0.1 0.2
H16 0.773 1.907 1.709 -2.8 -3.5 3.0
H17 2.055 3.160 -0.014 56.7 138.2 29.4
H18 1.575 -0.085 -2.742 0.7 1.5 0.1
H19 0.300 -1.351 -1.028 0.0 -0.2 -0.1

Bond to hydrogen, length, relaxed length, force on H away from its neighbour:
N1–H12 1.021 1.021 -0.1
C2–H13 1.087 1.087 -0.2
C3–H14 1.084 1.084 -0.3
C4–H15 1.084 1.084 0.3
C6–H16 1.082 1.082 1.7
C7–H17 0.951 1.080 152.2
C10–H18 1.080 1.080 -0.6
C11–H19 1.081 1.081 0.2